Calculated isomers of C8H6F2N4O3 (isolated molecules, 298.15 K, machine-learned potential, ±1.1 kJ/mol)

| isomer | enthalpy above the lowest of these (kJ/mol) |
| --- | --- |
| COC(=O)c1cnn(C#C/C=N\OC(F)F)n1 | 0 |
| COC(=O)c1cnn(C#C/C=N/OC(F)F)n1 | 2 |